Bond dissociation enthalpy by substituent, calculated (gas phase, 298.15 K, ±0.02 eV):

substituent,molecule,product,bond dissociation enthalpy (eV)
dimethylphosphino,CP(C)BCB(O)O,CP(C)B[CH]B(O)O + [H],3.873
dimethylamino,CN(C)BCB(O)O,CN(C)B[CH]B(O)O + [H],4.056
H,BCB(O)O,B[CH]B(O)O + [H],4.061
4-methoxyphenyl,COc1ccc(BCB(O)O)cc1,COc1ccc(B[CH]B(O)O)cc1 + [H],4.061
4-chlorophenyl,OB(O)CBc1ccc(Cl)cc1,OB(O)[CH]Bc1ccc(Cl)cc1 + [H],4.070
4-pyridyl,OB(O)CBc1ccncc1,OB(O)[CH]Bc1ccncc1 + [H],4.081
4-nitrophenyl,O=[N+]([O-])c1ccc(BCB(O)O)cc1,O=[N+]([O-])c1ccc(B[CH]B(O)O)cc1 + [H],4.089
propargyl,C#CCBCB(O)O,C#CCB[CH]B(O)O + [H],4.243

substituent,molecule,product,bond dissociation enthalpy (eV)
4-nitrophenyl,N#CC(Cc1ccc([N+](=O)[O-])cc1)OC(F)(F)F,N#CC([CH]c1ccc([N+](=O)[O-])cc1)OC(F)(F)F + [H],3.973
cyano,N#CCC(C#N)OC(F)(F)F,N#C[CH]C(C#N)OC(F)(F)F + [H],4.188
dihydroxyboryl,N#CC(CB(O)O)OC(F)(F)F,N#CC([CH]B(O)O)OC(F)(F)F + [H],4.264
carbamoyl,N#CC(CC(N)=O)OC(F)(F)F,N#CC([CH]C(N)=O)OC(F)(F)F + [H],4.281
chloro,N#CC(CCl)OC(F)(F)F,N#CC([CH]Cl)OC(F)(F)F + [H],4.285
H,CC(C#N)OC(F)(F)F,[CH2]C(C#N)OC(F)(F)F + [H],4.549

substituent,molecule,product,bond dissociation enthalpy (eV)
bromo,C#CCC(C)CBr,C#C[CH2] + C[CH]CBr,3.246
tert-butyl,C#CCC(C)CC(C)(C)C,C#C[CH2] + C[CH]CC(C)(C)C,3.275
methylthio,C#CCC(C)CSC,C#C[CH2] + C[CH]CSC,3.327
chloro,C#CCC(C)CCl,C#C[CH2] + C[CH]CCl,3.334
aminomethyl,C#CCC(C)CCN,C#C[CH2] + C[CH]CCN,3.346
trifluoromethyl,C#CCC(C)CC(F)(F)F,C#C[CH2] + C[CH]CC(F)(F)F,3.351
hydroxymethyl,C#CCC(C)CCO,C#C[CH2] + C[CH]CCO,3.372
dimethylamino,C#CCC(C)CN(C)C,C#C[CH2] + C[CH]CN(C)C,3.380
formyl,C#CCC(C)CC=O,C#C[CH2] + C[CH]CC=O,3.392
hydroxy,C#CCC(C)CO,C#C[CH2] + C[CH]CO,3.399
carboxy,C#CCC(C)CC(=O)O,C#C[CH2] + C[CH]CC(=O)O,3.402
vinyl,C#CCC(C)CC=C,C#C[CH2] + C=CC[CH]C,3.404
amino,C#CCC(C)CN,C#C[CH2] + C[CH]CN,3.405
fluoro,C#CCC(C)CF,C#C[CH2] + C[CH]CF,3.406
acetoxy,C#CCC(C)COC(C)=O,C#C[CH2] + C[CH]COC(C)=O,3.407
acetyl,C#CCC(C)CC(C)=O,C#C[CH2] + C[CH]CC(C)=O,3.410
ethynyl,C#CCC(C)CC#C,C#C[CH2] + C#CC[CH]C,3.429
phenyl,C#CCC(C)Cc1ccccc1,C#C[CH2] + C[CH]Cc1ccccc1,3.432
methoxy,C#CCC(C)COC,C#C[CH2] + C[CH]COC,3.434
cyano,C#CCC(C)CC#N,C#C[CH2] + C[CH]CC#N,3.448